**Reaction enthalpies from bond strengths (calculated, gas phase, 298.15 K, bond dissociation enthalpies in kJ/mol, ±2 kJ/mol)**

NC(CF)CCl + hydrogen sulfide, S -> NC(S)CCl + fluoromethane, CF; broken C-C in NC(CF)CCl 344.4, S-H in hydrogen sulfide, S 380.5; formed C-S in NC(S)CCl 277.2, C-H in fluoromethane, CF 422.7; ΔH 724.9 - 699.9 = 25.0 kJ/mol

CC(C)(N)CC1CC1 + chlorine, ClCl -> chlorocyclopropane, ClC1CC1 + CC(C)(N)CCl; broken C-C in CC(C)(N)CC1CC1 410.7, Cl-Cl in chlorine, ClCl 242.0; formed C-Cl in chlorocyclopropane, ClC1CC1 383.8, C-Cl in CC(C)(N)CCl 359.3; ΔH 652.7 - 743.1 = -90.4 kJ/mol